# Computed geometry (gas phase, Å, at the energy minimum)

19
C4H10N2OS2
H -0.3409 -2.9226 0.2507
O 1.5528 1.1768 0.6164
H 1.4813 0.5756 1.3684
C 0.4579 2.0673 0.6475
C 0.7220 -1.3246 -2.2103
N -1.0720 0.1578 0.3991
H 0.3479 2.4474 -0.3692
S 0.0687 -1.3260 2.3139
H -1.6756 2.0678 0.9332
H -0.7869 1.1634 2.1645
H -1.3962 0.1919 -0.5579
S -0.9392 -1.8513 -1.7396
H 1.4308 -2.1359 -2.0686
C -0.6144 -1.0253 0.8194
H 1.0231 -0.4539 -1.6301
N -0.7524 -2.0629 -0.0767
C -0.8330 1.3981 1.1034
H 0.6528 2.9219 1.3030
H 0.6730 -1.0657 -3.2671
SMILES: CSNC(=S)NCCO